Bonds broken and formed (calculated, isolated molecules, 298.15 K, bond dissociation enthalpies in kJ/mol, ±2 kJ/mol)

CCc1cccc(OCC2CC2)c1 + water, O -> OOCC1CC1 + ethylbenzene, CCc1ccccc1: ΔH 266.6 kJ/mol
  broken: O-C in CCc1cccc(OCC2CC2)c1 423.6, O-H in water, O 496.4
  formed: O-O in OOCC1CC1 183.0, C-H in ethylbenzene, CCc1ccccc1 470.4